Vibrations of C#C[C@H]1C[C@@H](c2ccccc2)CO1, C12H12O (computed, gas phase, harmonic):

Harmonic vibrations (cm^-1): 41, 48, 104, 146, 170, 231, 291, 304, 327, 412, 469, 534, 548, 564, 626, 643, 654, 671, 714, 768, 770, 786, 839, 863, 930, 942, 958, 991, 1002, 1007, 1008, 1019, 1052, 1068, 1087, 1108, 1116, 1173, 1199, 1204, 1231, 1250, 1277, 1309, 1321, 1329, 1351, 1362, 1375, 1401, 1488, 1503, 1519, 1535, 1632, 1654, 2165, 3020, 3071, 3085, 3104, 3132, 3140, 3166, 3170, 3185, 3194, 3206, 3460
Zero-point energy: 5.643 eV
Entropy at 298.15 K (vibrations below 60 cm^-1 counted as 60): 433.6 J/(mol K)
Rotational constants (GHz): 1.666, 0.523, 0.440